Calculated bond dissociation enthalpy by substituent (isolated molecules, 298.15 K, ±0.6 kcal/mol)

| substituent | molecule | product | bond dissociation enthalpy (kcal/mol) |
| --- | --- | --- | --- |
| cyanomethyl | N#CCC(=O)CCC(=O)c1ccc(Cl)cc1 | [CH2]C(=O)CC#N + [CH2]C(=O)c1ccc(Cl)cc1 | 80.9 |
| difluoromethyl | O=C(CCC(=O)C(F)F)c1ccc(Cl)cc1 | [CH2]C(=O)c1ccc(Cl)cc1 + [CH2]C(=O)C(F)F | 79.3 |
| carboxy | O=C(O)C(=O)CCC(=O)c1ccc(Cl)cc1 | [CH2]C(=O)C(=O)O + [CH2]C(=O)c1ccc(Cl)cc1 | 78.6 |
| silyl | O=C([SiH3])CCC(=O)c1ccc(Cl)cc1 | [CH2]C(=O)[SiH3] + [CH2]C(=O)c1ccc(Cl)cc1 | 78.9 |
| H | O=CCCC(=O)c1ccc(Cl)cc1 | [CH2]C=O + [CH2]C(=O)c1ccc(Cl)cc1 | 78.8 |
| hydroxy | O=C(O)CCC(=O)c1ccc(Cl)cc1 | [CH2]C(=O)O + [CH2]C(=O)c1ccc(Cl)cc1 | 82.0 |